**Bonds broken and formed, calculated (gas phase, 298.15 K, bond dissociation enthalpies in kJ/mol, ±2 kJ/mol)**

CC#CNC(N)=O + chlorine, ClCl → NC(=O)NCl + CC#CCl; broken N-C in CC#CNC(N)=O 516, Cl-Cl in chlorine, ClCl 242; formed N-Cl in NC(=O)NCl 260, C-Cl in CC#CCl 459; ΔH 758 - 719 = 39 kJ/mol

CC1CCCCC1S + water, O → OCC1CCCCC1S + hydrogen, [H][H]; broken C-H in CC1CCCCC1S 425, O-H in water, O 496; formed C-O in OCC1CCCCC1S 395, H-H in hydrogen, [H][H] 435; ΔH 921 - 830 = 91 kJ/mol

COCSCS(C)(=O)=O + hydrogen chloride, Cl → COCCl + CS(=O)(=O)CS; broken C-S in COCSCS(C)(=O)=O 307, Cl-H in hydrogen chloride, Cl 431; formed C-Cl in COCCl 349, S-H in CS(=O)(=O)CS 373; ΔH 738 - 722 = 16 kJ/mol